Acidities (computed, isolated molecules, 298.15 K, ±2 kJ/mol)

**CC(=O)Nc1cccc(C(=O)CC(C)C)c1**

ion formed                         atom  deprotonation enthalpy (kJ/mol)
CC(=O)[N-]c1cccc(C(=O)CC(C)C)c1    N     1431.8
CC(=O)Nc1cccc(C(=O)[CH-]C(C)C)c1   C     1488.3
[CH2-]C(=O)Nc1cccc(C(=O)CC(C)C)c1  C     1511.0

**COC(=O)c1cccc2cc(OC(C)=O)[nH]c12**

ion formed                             atom  deprotonation enthalpy (kJ/mol)
COC(=O)c1cccc2cc(OC(C)=O)[n-]c12       N     1421.3
[CH2-]C(=O)Oc1cc2cccc(C(=O)OC)c2[nH]1  C     1464.6

**NC(=O)c1ccc(Br)nc1**

ion formed              atom  deprotonation enthalpy (kJ/mol)
[NH-]C(=O)c1ccc(Br)nc1  N     1441.0

**N=C(O)CCO**

ion formed    atom  deprotonation enthalpy (kJ/mol)
N=C([O-])CCO  O     1414.1

**CCc1cccc(CCS)c1**

ion formed          atom  deprotonation enthalpy (kJ/mol)
CCc1cccc(CC[S-])c1  S     1473.6

**CS(=O)C(Cl)C[Si](C)(C)C**

ion formed                    atom  deprotonation enthalpy (kJ/mol)
[CH2-]S(=O)C(Cl)C[Si](C)(C)C  C     1527.4
CS(=O)[C-](Cl)C[Si](C)(C)C    C     1528.4